Reaction enthalpies from bond strengths (computed, isolated molecules, 298.15 K, bond dissociation enthalpies in kJ/mol, ±2 kJ/mol):

C[Si](C)(C)CC=Cc1ccc(C#N)cc1 + [H][H] -> C=Cc1ccc(C#N)cc1 + C[Si](C)(C)C: ΔH -31 kJ/mol
  broken: C-C in C[Si](C)(C)CC=Cc1ccc(C#N)cc1 422, H-H in [H][H] 435
  formed: C-H in C=Cc1ccc(C#N)cc1 464, C-H in C[Si](C)(C)C 424

C=CC(C=O)OC(C)=N + ClCl -> C=CC(Cl)(C=O)OC(C)=N + Cl: ΔH -114 kJ/mol
  broken: C-H in C=CC(C=O)OC(C)=N 332, Cl-Cl in ClCl 242
  formed: C-Cl in C=CC(Cl)(C=O)OC(C)=N 257, H-Cl in Cl 431